## Conformers (calculated, gas phase, atoms numbered as in the SMILES, hydrogens last, from a machine-learned potential, ±0.4 kJ/mol)

### N#C[C@H](Cc1ccc(Cl)cc1)OC(F)(F)F

{"conformer": "1", "shape": "C2-C3-C4-C5 173°; C3-C4-C5-C6 -90°; C2-C3-O12-C13 -94°; C3-O12-C13-F14 57°", "energy_above_the_lowest_kj_per_mol": 0.0}
{"conformer": "2", "shape": "C2-C3-C4-C5 63°; C3-C4-C5-C6 -93°; C2-C3-O12-C13 -92°; C3-O12-C13-F14 57°", "energy_above_the_lowest_kj_per_mol": 0.2}
{"conformer": "3", "shape": "C2-C3-C4-C5 64°; C3-C4-C5-C6 -92°; C2-C3-O12-C13 -123°; C3-O12-C13-F14 62°", "energy_above_the_lowest_kj_per_mol": 1.5}
{"conformer": "4", "shape": "C2-C3-C4-C5 -59°; C3-C4-C5-C6 -86°; C2-C3-O12-C13 -90°; C3-O12-C13-F14 -62°", "energy_above_the_lowest_kj_per_mol": 1.9}
{"conformer": "5", "shape": "C2-C3-C4-C5 -62°; C3-C4-C5-C6 -90°; C2-C3-O12-C13 -130°; C3-O12-C13-F14 -177°", "energy_above_the_lowest_kj_per_mol": 3.6}

### C#CCC(=O)NCCF

{"conformer": "1", "shape": "C2-C3-C4-O5 176°; C3-C4-N6-C7 178°; C4-N6-C7-C8 -85°; N6-C7-C8-F9 -64°", "energy_above_the_lowest_kj_per_mol": 0.0}
{"conformer": "2", "shape": "C2-C3-C4-O5 -179°; C3-C4-N6-C7 179°; C4-N6-C7-C8 82°; N6-C7-C8-F9 179°", "energy_above_the_lowest_kj_per_mol": 5.8}

17
C#CCC(=O)NCCF conformer 1, 0.0 kJ/mol
C 0.2810 -1.3129 3.0052
C -0.5267 -1.2754 2.1114
C -1.4770 -1.2023 1.0078
C -1.1142 -0.2419 -0.1212
O -1.8210 -0.1695 -1.1114
N -0.0105 0.5134 0.0605
C 0.4392 1.4198 -0.9712
C 1.3093 0.7358 -1.9954
F 2.4749 0.2930 -1.3810
H 0.9833 -1.3628 3.7999
H -1.6087 -2.1831 0.5528
H -2.4565 -0.8924 1.3721
H 0.5782 0.3220 0.8528
H 0.9917 2.2335 -0.5049
H -0.4388 1.8266 -1.4706
H 0.8034 -0.1302 -2.4180
H 1.5922 1.4266 -2.7886

17
C#CCC(=O)NCCF conformer 2, 5.8 kJ/mol
C -3.1755 1.0425 0.1026
C -2.1346 1.3540 -0.4196
C -0.8553 1.6922 -1.0324
C 0.2686 0.6793 -0.8283
O 1.3747 0.8912 -1.2899
N -0.0442 -0.4336 -0.1288
C 0.9373 -1.4719 0.0985
C 1.8317 -1.1191 1.2695
F 2.7360 -2.1500 1.4649
H -4.1018 0.7895 0.5553
H -0.9704 1.8127 -2.1093
H -0.4909 2.6444 -0.6483
H -0.9812 -0.5304 0.2212
H 0.4204 -2.4088 0.2944
H 1.5458 -1.5842 -0.7964
H 2.3875 -0.2071 1.0619
H 1.2520 -1.0008 2.1847

### COC[C@](N)(O)CC(C)(C)C

{"conformer": "1", "shape": "C1-O2-C3-C4 177°; O2-C3-C4-N5 65°; C3-C4-N5-H17 -170°; C3-C4-O6-H19 44°; C3-C4-C7-C8 -80°; hydrogen bond O6-H···O2 2.15 Å", "energy_above_the_lowest_kj_per_mol": 0.0}
{"conformer": "2", "shape": "C1-O2-C3-C4 -177°; O2-C3-C4-N5 169°; C3-C4-N5-H17 -71°; C3-C4-O6-H19 -42°; C3-C4-C7-C8 160°; hydrogen bond O6-H···O2 2.12 Å", "energy_above_the_lowest_kj_per_mol": 0.3}
{"conformer": "3", "shape": "C1-O2-C3-C4 -177°; O2-C3-C4-N5 159°; C3-C4-N5-H17 171°; C3-C4-O6-H19 -37°; C3-C4-C7-C8 55°; hydrogen bond O6-H···O2 2.07 Å", "energy_above_the_lowest_kj_per_mol": 4.7}
{"conformer": "4", "shape": "C1-O2-C3-C4 -180°; O2-C3-C4-N5 -62°; C3-C4-N5-H17 43°; C3-C4-O6-H19 80°; C3-C4-C7-C8 164°", "energy_above_the_lowest_kj_per_mol": 5.3}
{"conformer": "5", "shape": "C1-O2-C3-C4 178°; O2-C3-C4-N5 -65°; C3-C4-N5-H17 45°; C3-C4-O6-H19 81°; C3-C4-C7-C8 76°", "energy_above_the_lowest_kj_per_mol": 5.4}

### CC(=O)Nc1cncc2c(S(N)(=O)=O)cc(C#N)cc12

{"conformer": "1", "shape": "C1-C2-N4-C5 -170°; C2-N4-C5-C6 117°; C9-C10-S11-N12 -64°; C10-S11-N12-H27 -101°", "energy_above_the_lowest_kj_per_mol": 0.0}
{"conformer": "2", "shape": "C1-C2-N4-C5 168°; C2-N4-C5-C6 -118°; C9-C10-S11-N12 -66°; C10-S11-N12-H27 129°", "energy_above_the_lowest_kj_per_mol": 1.3}
{"conformer": "3", "shape": "C1-C2-N4-C5 175°; C2-N4-C5-C6 -27°; C9-C10-S11-N12 65°; C10-S11-N12-H27 106°", "energy_above_the_lowest_kj_per_mol": 3.7}
{"conformer": "4", "shape": "C1-C2-N4-C5 179°; C2-N4-C5-C6 30°; C9-C10-S11-N12 -65°; C10-S11-N12-H27 -105°", "energy_above_the_lowest_kj_per_mol": 3.8}
{"conformer": "5", "shape": "C1-C2-N4-C5 178°; C2-N4-C5-C6 2°; C9-C10-S11-N12 -180°; C10-S11-N12-H27 115°", "energy_above_the_lowest_kj_per_mol": 8.6}

### COCNc1nnc(OC)cc1[C@](C)(O)c1cocn1

{"conformer": "1", "shape": "C1-O2-C3-N4 71°; O2-C3-N4-C5 -93°; C3-N4-C5-N6 -9°; N7-C8-O9-C10 0°; C11-C12-C13-C14 -104°; hydrogen bond N4-H···O15 1.98 Å; hydrogen bond O15-H···N20 2.27 Å", "energy_above_the_lowest_kj_per_mol": 0.0}
{"conformer": "2", "shape": "C1-O2-C3-N4 -65°; O2-C3-N4-C5 -70°; C3-N4-C5-N6 -16°; N7-C8-O9-C10 1°; C11-C12-C13-C14 -105°; hydrogen bond N4-H···O15 1.99 Å; hydrogen bond O15-H···N20 2.24 Å", "energy_above_the_lowest_kj_per_mol": 4.0}
{"conformer": "3", "shape": "C1-O2-C3-N4 65°; O2-C3-N4-C5 90°; C3-N4-C5-N6 -6°; N7-C8-O9-C10 1°; C11-C12-C13-C14 -105°; hydrogen bond N4-H···O15 1.98 Å; hydrogen bond O15-H···N20 2.25 Å", "energy_above_the_lowest_kj_per_mol": 6.2}
{"conformer": "4", "shape": "C1-O2-C3-N4 177°; O2-C3-N4-C5 177°; C3-N4-C5-N6 1°; N7-C8-O9-C10 -1°; C11-C12-C13-C14 -17°; hydrogen bond N4-H···N20 2.00 Å", "energy_above_the_lowest_kj_per_mol": 11.1}
{"conformer": "5", "shape": "C1-O2-C3-N4 -167°; O2-C3-N4-C5 73°; C3-N4-C5-N6 16°; N7-C8-O9-C10 0°; C11-C12-C13-C14 117°; hydrogen bond N4-H···N20 1.97 Å", "energy_above_the_lowest_kj_per_mol": 11.4}

### C#C[C@H]1[C@H](/N=N/C(F)=C(\Cl)c2ncon2)[C@@H]1NO

{"conformer": "1", "shape": "C3-C4-N5-N6 146°; N5-N6-C7-F8 1°; C7-C9-C11-N12 3°; C4-C16-N17-O18 75°; C16-N17-O18-H25 126°", "energy_above_the_lowest_kj_per_mol": 0.0}
{"conformer": "2", "shape": "C3-C4-N5-N6 146°; N5-N6-C7-F8 2°; C7-C9-C11-N12 -147°; C4-C16-N17-O18 75°; C16-N17-O18-H25 126°", "energy_above_the_lowest_kj_per_mol": 1.3}
{"conformer": "3", "shape": "C3-C4-N5-N6 142°; N5-N6-C7-F8 -1°; C7-C9-C11-N12 -154°; C4-C16-N17-O18 -141°; C16-N17-O18-H25 -125°", "energy_above_the_lowest_kj_per_mol": 1.6}
{"conformer": "4", "shape": "C3-C4-N5-N6 141°; N5-N6-C7-F8 -2°; C7-C9-C11-N12 163°; C4-C16-N17-O18 81°; C16-N17-O18-H25 -114°", "energy_above_the_lowest_kj_per_mol": 3.4}
{"conformer": "5", "shape": "C3-C4-N5-N6 147°; N5-N6-C7-F8 1°; C7-C9-C11-N12 -178°; C4-C16-N17-O18 -168°; C16-N17-O18-H25 122°", "energy_above_the_lowest_kj_per_mol": 8.1}